A distorted molecule, calculated positions (Å) and forces (meV/Å, ±9). Atoms in the order of the SMILES, hydrogens last

Nc1ccc([C@H]2CC[C@H](CC(=O)O)C2)cc1

Energy above the relaxed shape: 2593 meV

Positions:
N1 3.164 -2.737 3.221
C2 2.391 -2.306 2.254
C3 1.808 -1.100 2.329
C4 0.893 -0.545 1.367
C5 0.640 -1.306 0.129
C6 -0.270 -0.817 -0.819
C7 -1.800 -0.983 -0.380
C8 -2.513 0.214 -0.949
C9 -1.522 1.364 -0.798
C10 -1.886 2.634 -1.492
C11 -0.869 3.754 -1.174
O12 -0.051 3.780 -0.289
O13 -0.911 4.767 -2.132
C14 -0.165 0.660 -1.215
C15 1.290 -2.544 0.097
C16 2.100 -3.096 1.030
H17 3.635 -2.097 3.790
H18 3.902 -3.554 2.926
H19 1.838 -0.462 3.269
H20 0.417 0.357 1.536
H21 -0.128 -1.256 -1.682
H22 -2.215 -1.962 -0.666
H23 -1.915 -0.843 0.621
H24 -3.508 0.442 -0.488
H25 -2.683 0.049 -2.099
H26 -1.412 1.591 0.277
H27 -2.764 3.010 -1.352
H28 -1.791 2.425 -2.598
H29 -0.279 5.437 -1.791
H30 -0.059 0.761 -2.269
H31 0.714 1.179 -0.685
H32 1.093 -3.188 -0.779
H33 2.599 -4.015 0.939

Forces:
N1 4357 -5695 831
C2 -1513 -1272 -4763
C3 -3067 4356 739
C4 1811 -4465 -1928
C5 2749 770 5730
C6 -3736 2956 1572
C7 695 -431 -2616
C8 -1196 394 -2644
C9 705 -1165 1311
C10 6702 -1443 -2589
C11 370 234 -1151
O12 -699 -95 -197
O13 239 -364 1352
C14 386 2266 2242
C15 -1151 -827 -2425
C16 929 2569 3588
H17 438 1152 750
H18 -2632 2743 996
H19 523 -1045 -1052
H20 -718 1694 388
H21 400 -2974 -4287
H22 157 418 75
H23 262 -211 3111
H24 792 -347 -357
H25 93 380 1866
H26 -149 -140 -171
H27 -5580 1892 1169
H28 -149 516 876
H29 -463 -537 -377
H30 272 74 -942
H31 -1236 -715 -1008
H32 96 466 295
H33 312 -1154 -389

Bond to hydrogen, length, relaxed length, force on H away from its neighbour:
N1–H17 0.977 1.006 1402
N1–H18 1.140 1.007 -3928
C3–H19 1.136 1.083 -1443
C4–H20 1.034 1.083 1872
C6–H21 0.979 1.092 5173
C7–H22 1.101 1.090 -450
C7–H23 1.017 1.092 3003
C8–H24 1.120 1.090 -921
C8–H25 1.174 1.094 -1894
C9–H26 1.104 1.094 -210
C10–H27 0.965 1.093 5982
C10–H28 1.130 1.091 -966
O13–H29 0.982 0.967 -795
C14–H30 1.064 1.094 967
C14–H31 1.150 1.088 -1732
C15–H32 1.105 1.082 -523
C16–H33 1.050 1.083 1192